# Calculated tautomers (gas phase, 298.15 K, ±1.7 kJ/mol)

| tautomer A | tautomer B | ΔH (A to B) (kJ/mol) | ΔG (A to B) (kJ/mol) |
| --- | --- | --- | --- |
| CC(=CO)CCC(C)C | CC(C)CCC(C)C=O | -29.3 | -29.1 |
| NC(O)=COCB(O)O | NC(=O)COCB(O)O | -105.1 | -105.7 |
| N=C(O)COCB(O)O | NC(=O)COCB(O)O | -48.9 | -50.6 |